Reaction energies (calculated, gas phase, 298.15 K, ±0.7 kcal/mol)

reaction: heat of reaction (kcal/mol) | ΔG (kcal/mol) | log10 K
- CN(C)COC(=O)c1cccc(F)c1 + chlorine (ClCl) = CN(C)C(Cl)OC(=O)c1cccc(F)c1 + hydrogen chloride (Cl): -31.2 | -30.7 | 22.5
- CC(=O)OCNC(=O)OCC(C)C + water (O) = CC(=O)OCN + CC(C)COC(=O)O: 7.6 | 5.3 | -3.9
- COCC#CCC(C)=O + hydrogen ([H][H]) = COCC=CCC(C)=O: -41.1 | -32.0 | 23.5
- C=Cc1cc(O)ccn1 + nitric acid (O[N+](=O)[O-]) = C=Cc1cc(O)cc([N+](=O)[O-])n1 + water (O): -29.3 | -28.0 | 20.5
- C=C(COC=COC(C)=O)NC(C)=O + chlorine (ClCl) = C=C(NC(C)=O)C(Cl)OC=COC(C)=O + hydrogen chloride (Cl): -28.3 | -28.4 | 20.8
- CC(=O)C1(S)CCCCNC1 + hydroxylamine (NO) = CC(=NO)C1(S)CCCCNC1 + water (O): -10.8 | -9.1 | 6.7
- CCOC1(O)CCC1C = CCOC1=CCC1C + water (O): 18.0 | 6.2 | -4.6
- CN(C)C(C#N)CBr + hydrogen chloride (Cl) = CN(C)C(C#N)CCl + hydrogen bromide (Br): 2.2 | 2.1 | -1.6
- COc1ccc(C2C=CC3=CC=CC32)cc1 + hydrogen chloride (Cl) = COc1ccc(C2C=CC3C(Cl)C=CC23)cc1: -16.2 | -5.2 | 3.8
- O=S(=O)(O)Cc1cccs1 + chlorine (ClCl) = O=S(=O)(O)Cc1ccc(Cl)s1 + hydrogen chloride (Cl): -24.8 | -24.4 | 17.9
- NCNCC1CC1 + methane (C) = methylcyclopropane (CC1CC1) + CNCN: 4.9 | 3.1 | -2.2
- C#CC(CCc1ccccc1)=NC + chlorine (ClCl) = C#CC(CCc1ccccc1Cl)=NC + hydrogen chloride (Cl): -29.9 | -29.4 | 21.6